# Conformers of FC(F)/C=C/C=C\C=C\Br (computed, isolated molecules, atoms numbered as in the SMILES, hydrogens last, from a machine-learned potential, ±0.004 eV)

conformer,shape,relative energy (eV)
1,F1-C2-C4-C5 121°; C4-C5-C6-C7 180°; C6-C7-C8-C9 -180°,0.000
2,F1-C2-C4-C5 121°; C4-C5-C6-C7 174°; C6-C7-C8-C9 -44°,0.124
3,F1-C2-C4-C5 5°; C4-C5-C6-C7 -42°; C6-C7-C8-C9 174°,0.156
4,F1-C2-C4-C5 119°; C4-C5-C6-C7 44°; C6-C7-C8-C9 45°,0.327

17
FC(F)/C=C/C=C\C=C\Br conformer 1, 0.000 eV
F 1.6423 -3.4902 -1.4975
C 1.0473 -2.3464 -1.9369
F 0.5102 -2.6399 -3.1536
C -0.0149 -1.9221 -0.9931
C 0.0126 -0.7272 -0.3895
C -1.0105 -0.2856 0.5361
C -1.0375 0.9032 1.1743
C -0.0492 1.9556 1.0528
C -0.1678 3.0997 1.7344
Br 1.0877 4.4866 1.6089
H 1.8227 -1.5950 -2.0811
H -0.8121 -2.6342 -0.8191
H 0.8380 -0.0592 -0.6053
H -1.8183 -0.9824 0.7222
H -1.8669 1.1029 1.8416
H 0.8035 1.8191 0.4020
H -0.9869 3.3151 2.4037

17
FC(F)/C=C/C=C\C=C\Br conformer 2, 0.124 eV
F 3.3156 1.5842 0.8142
C 2.2890 0.9991 1.4927
F 2.3706 1.4554 2.7736
C 0.9888 1.3822 0.8911
C 0.1381 0.4675 0.4103
C -1.1549 0.8071 -0.1535
C -2.0051 -0.0472 -0.7545
C -1.7697 -1.4617 -1.0474
C -0.6260 -1.9300 -1.5486
Br -0.3632 -3.7524 -1.9245
H 2.4597 -0.0765 1.5043
H 0.7708 2.4427 0.8600
H 0.4071 -0.5811 0.4621
H -1.4696 1.8372 -0.0390
H -2.9776 0.3323 -1.0442
H -2.5949 -2.1468 -0.8949
H 0.2213 -1.3119 -1.8017

17
FC(F)/C=C/C=C\C=C\Br conformer 3, 0.156 eV
F 3.0468 1.7855 0.6561
C 2.1467 1.1662 1.4592
F 1.8982 2.0026 2.5068
C 0.8740 0.8792 0.7383
C 0.6991 1.1215 -0.5637
C -0.5396 0.8785 -1.3023
C -1.3464 -0.1957 -1.2017
C -1.0954 -1.3776 -0.3990
C -2.0110 -2.3425 -0.2717
Br -1.7000 -3.9028 0.7239
H 2.6251 0.2754 1.8666
H 0.0784 0.4822 1.3556
H 1.5125 1.5804 -1.1126
H -0.8136 1.6435 -2.0183
H -2.2484 -0.2067 -1.8017
H -0.1350 -1.4850 0.0863
H -2.9914 -2.3047 -0.7218

17
FC(F)/C=C/C=C\C=C\Br conformer 4, 0.327 eV
F -0.1907 -1.5488 2.6627
C 0.6205 -0.4664 2.4978
F 1.8367 -0.8209 2.9961
C 0.7284 -0.1233 1.0589
C 0.3347 1.0649 0.5973
C 0.4222 1.5137 -0.7976
C 0.1162 0.8308 -1.9125
C -0.4751 -0.5085 -2.0285
C -1.5056 -0.9231 -1.2947
Br -2.2590 -2.6322 -1.4901
H 0.2274 0.3465 3.1072
H 1.1283 -0.8919 0.4106
H -0.0277 1.7991 1.3109
H 0.7861 2.5260 -0.9294
H 0.3214 1.3214 -2.8570
H -0.0823 -1.1586 -2.8008
H -1.9814 -0.3285 -0.5311